Conformers (computed, isolated molecules, atoms numbered as in the SMILES, hydrogens last, ±0.4 kJ/mol)

**C=C(CO/C=C\c1ccc(OC)cc1)C(F)F**

conformer	shape	relative energy (kJ/mol)
1	C1-C2-C3-O4 131°; C2-C3-O4-C5 -69°; C3-O4-C5-C6 148°; C5-C6-C7-C8 -171°; C9-C10-O11-C12 -180°	0.00
2	C1-C2-C3-O4 129°; C2-C3-O4-C5 -68°; C3-O4-C5-C6 149°; C5-C6-C7-C8 -170°; C9-C10-O11-C12 0°	0.59
3	C1-C2-C3-O4 6°; C2-C3-O4-C5 -172°; C3-O4-C5-C6 -175°; C5-C6-C7-C8 -172°; C9-C10-O11-C12 -180°	2.83
4	C1-C2-C3-O4 -3°; C2-C3-O4-C5 177°; C3-O4-C5-C6 -179°; C5-C6-C7-C8 174°; C9-C10-O11-C12 0°	3.00
5	C1-C2-C3-O4 120°; C2-C3-O4-C5 167°; C3-O4-C5-C6 168°; C5-C6-C7-C8 -1°; C9-C10-O11-C12 180°	3.92

**C=C(CO/C=C/c1ccc(OC)cc1)C1CCC1**

conformer	shape	relative energy (kJ/mol)
1	C1-C2-C3-O4 -126°; C2-C3-O4-C5 -178°; C3-O4-C5-C6 0°; C5-C6-C7-C8 21°; C9-C10-O11-C12 -180°	0.00
2	C1-C2-C3-O4 -126°; C2-C3-O4-C5 -174°; C3-O4-C5-C6 -2°; C5-C6-C7-C8 -27°; C9-C10-O11-C12 -180°	0.21
3	C1-C2-C3-O4 0°; C2-C3-O4-C5 178°; C3-O4-C5-C6 1°; C5-C6-C7-C8 -162°; C9-C10-O11-C12 1°	1.72
4	C1-C2-C3-O4 -124°; C2-C3-O4-C5 -177°; C3-O4-C5-C6 0°; C5-C6-C7-C8 29°; C9-C10-O11-C12 1°	5.00
5	C1-C2-C3-O4 -4°; C2-C3-O4-C5 -179°; C3-O4-C5-C6 -1°; C5-C6-C7-C8 -28°; C9-C10-O11-C12 1°	7.27

**C=C(CO/C=C\c1ccc(OC)cc1)C1CCC1**

conformer	shape	relative energy (kJ/mol)
1	C1-C2-C3-O4 134°; C2-C3-O4-C5 -66°; C3-O4-C5-C6 148°; C5-C6-C7-C8 -169°; C9-C10-O11-C12 -180°	0.00
2	C1-C2-C3-O4 127°; C2-C3-O4-C5 -71°; C3-O4-C5-C6 167°; C5-C6-C7-C8 7°; C9-C10-O11-C12 -1°	1.24
3	C1-C2-C3-O4 121°; C2-C3-O4-C5 -70°; C3-O4-C5-C6 162°; C5-C6-C7-C8 14°; C9-C10-O11-C12 -2°	1.43
4	C1-C2-C3-O4 131°; C2-C3-O4-C5 172°; C3-O4-C5-C6 -161°; C5-C6-C7-C8 -13°; C9-C10-O11-C12 0°	5.19
5	C1-C2-C3-O4 123°; C2-C3-O4-C5 171°; C3-O4-C5-C6 173°; C5-C6-C7-C8 179°; C9-C10-O11-C12 180°	5.67

**C=C(CO/C=C/c1ccc(OC)cc1)SC**

conformer	shape	relative energy (kJ/mol)
1	C1-C2-C3-O4 123°; C2-C3-O4-C5 176°; C3-O4-C5-C6 1°; C5-C6-C7-C8 171°; C9-C10-O11-C12 0°	0.00
2	C1-C2-C3-O4 -8°; C2-C3-O4-C5 -81°; C3-O4-C5-C6 6°; C5-C6-C7-C8 -157°; C9-C10-O11-C12 0°	0.18
3	C1-C2-C3-O4 10°; C2-C3-O4-C5 82°; C3-O4-C5-C6 -8°; C5-C6-C7-C8 151°; C9-C10-O11-C12 180°	0.71
4	C1-C2-C3-O4 -8°; C2-C3-O4-C5 -178°; C3-O4-C5-C6 -2°; C5-C6-C7-C8 154°; C9-C10-O11-C12 -180°	0.99
5	C1-C2-C3-O4 -8°; C2-C3-O4-C5 179°; C3-O4-C5-C6 0°; C5-C6-C7-C8 26°; C9-C10-O11-C12 1°	1.04